Relaxed molecules, calculated positions (Å). Atoms in the order of the SMILES, hydrogens last

atom x y z
C1 -1.127 -2.274 -3.801
C2 -1.400 -1.343 -2.882
C3 -0.972 -1.477 -1.496
N4 -1.240 -0.584 -0.630
C5 -0.758 -0.814 0.721
C6 0.118 0.325 1.180
C7 -0.300 1.647 1.017
C8 0.491 2.701 1.451
C9 1.705 2.414 2.053
F10 2.474 3.433 2.476
C11 2.153 1.120 2.228
C12 1.347 0.077 1.781
H13 -1.444 -2.167 -4.828
H14 -0.573 -3.166 -3.541
H15 -1.952 -0.446 -3.130
H16 -0.408 -2.382 -1.239
H17 -1.635 -0.877 1.371
H18 -0.209 -1.759 0.810
H19 -1.246 1.846 0.533
H20 0.182 3.729 1.332
H21 3.109 0.941 2.695
H22 1.686 -0.944 1.904

Bonds of each atom but hydrogen, with their lengths:
C1: C2 1.336, H13 1.080, H14 1.082
C2: C1 1.336, C3 1.457, H15 1.082
C3: C2 1.457, N4 1.272, H16 1.097
N4: C3 1.272, C5 1.453
C5: N4 1.453, C6 1.508, H17 1.093, H18 1.097
C6: C5 1.508, C7 1.396, C12 1.390
C7: C6 1.396, C8 1.387, H19 1.081
C8: C7 1.387, C9 1.385, H20 1.080
C9: C8 1.385, F10 1.345, C11 1.380
F10: C9 1.345
C11: C9 1.380, C12 1.392, H21 1.079
C12: C6 1.390, C11 1.392, H22 1.083

Double bonds: C1=C2, C3=N4
Aromatic bonds: C6:C7, C6:C12, C7:C8, C8:C9, C9:C11, C11:C12

SMILES: C=C/C=N/Cc1ccc(F)cc1

---

atom x y z
C1 1.360 1.951 1.309
C2 0.942 0.757 0.584
C3 0.590 -0.231 -0.009
C4 0.162 -1.418 -0.736
O5 -0.923 -1.147 -1.646
N6 -2.154 -0.951 -0.990
O7 -2.190 -1.151 0.196
O8 -3.023 -0.608 -1.739
H9 2.331 1.792 1.773
H10 1.440 2.800 0.634
H11 0.643 2.197 2.090
H12 0.940 -1.770 -1.408
H13 -0.121 -2.220 -0.059

Bonds of each atom but hydrogen, with their lengths:
C1: C2 1.458, H9 1.088, H10 1.088, H11 1.088
C2: C1 1.458, C3 1.205
C3: C2 1.205, C4 1.456
C4: C3 1.456, O5 1.442, H12 1.087, H13 1.087
O5: C4 1.442, N6 1.409
N6: O5 1.409, O7 1.203, O8 1.197
O7: N6 1.203
O8: N6 1.197

Double bond: N6=O7
Triple bond: C2#C3

SMILES: CC#CCO[N+](=O)[O-]

---

atom x y z
C1 -1.704 4.313 0.674
C2 -1.038 3.149 0.631
C3 -1.731 1.932 0.274
C4 -1.208 0.682 0.185
C5 -2.083 -0.378 -0.225
N6 -2.758 -1.264 -0.547
C7 0.227 0.301 0.436
O8 0.958 1.070 1.045
Si9 0.974 -1.376 -0.185
C10 2.799 -1.210 0.115
C11 0.247 -2.764 0.826
C12 0.599 -1.583 -2.000
H13 -2.762 4.362 0.453
H14 -1.206 5.235 0.933
H15 0.012 3.095 0.866
H16 -2.783 2.042 0.033
H17 3.003 -0.996 1.163
H18 3.315 -2.132 -0.156
H19 3.223 -0.398 -0.476
H20 0.717 -3.708 0.542
H21 -0.825 -2.861 0.666
H22 0.429 -2.610 1.890
H23 1.116 -2.465 -2.383
H24 -0.466 -1.715 -2.181
H25 0.943 -0.723 -2.577

Bonds of each atom but hydrogen, with their lengths:
C1: C2 1.342, H13 1.082, H14 1.079
C2: C1 1.342, C3 1.445, H15 1.077
C3: C2 1.445, C4 1.358, H16 1.085
C4: C3 1.358, C5 1.434, C7 1.506
C5: C4 1.434, N6 1.159
N6: C5 1.159
C7: C4 1.506, O8 1.223, Si9 1.938
O8: C7 1.223
Si9: C7 1.938, C10 1.857, C11 1.865, C12 1.865
C10: Si9 1.857, H17 1.089, H18 1.091, H19 1.090
C11: Si9 1.865, H20 1.092, H21 1.088, H22 1.090
C12: Si9 1.865, H23 1.092, H24 1.088, H25 1.091

Double bonds: C1=C2, C3=C4, C7=O8
Triple bond: C5#N6

SMILES: C=C/C=C(/C#N)C(=O)[Si](C)(C)C